# Conformers of CCO[C@]1(Cl)CC[C@@H](OC)SC1 (computed, gas phase, atoms numbered as in the SMILES, hydrogens last, ±0.4 kJ/mol)

conformer: shape | energy above the lowest (kJ/mol)
1: C1-C2-O3-C4 167°; C2-O3-C4-Cl5 -66°; C7-C8-O9-C10 -168°; O3 on C4 equatorial; Cl5 on C4 axial; O9 on C8 equatorial | 0.0
2: C1-C2-O3-C4 163°; C2-O3-C4-Cl5 -67°; C7-C8-O9-C10 -167° | 0.0
3: C1-C2-O3-C4 167°; C2-O3-C4-Cl5 -67°; C7-C8-O9-C10 53°; O3 on C4 equatorial; Cl5 on C4 axial; O9 on C8 equatorial | 7.0
4: C1-C2-O3-C4 -169°; C2-O3-C4-Cl5 68°; C7-C8-O9-C10 55°; O3 on C4 equatorial; Cl5 on C4 axial; O9 on C8 equatorial | 7.8
5: C1-C2-O3-C4 162°; C2-O3-C4-Cl5 -67°; C7-C8-O9-C10 68° | 9.6